Bond dissociation enthalpy by substituent (calculated, gas phase, 298.15 K, from a machine-learned potential, ±3 kJ/mol):

substituent: molecule | product | bond dissociation enthalpy (kJ/mol)
- tert-butyl: CCc1ccc2ccc(C(C)(C)C)nc2c1 | CCc1[c]cc2ccc(C(C)(C)C)nc2c1 + [H] | 471.6
- methoxycarbonyl: CCc1ccc2ccc(C(=O)OC)nc2c1 | CCc1[c]cc2ccc(C(=O)OC)nc2c1 + [H] | 471.6
- ethyl: CCc1ccc2ccc(CC)nc2c1 | CCc1[c]cc2ccc(CC)nc2c1 + [H] | 471.7
- cyclopropyl: CCc1ccc2ccc(C3CC3)nc2c1 | CCc1[c]cc2ccc(C3CC3)nc2c1 + [H] | 471.8
- bromo: CCc1ccc2ccc(Br)nc2c1 | CCc1[c]cc2ccc(Br)nc2c1 + [H] | 472.3
- acetoxy: CCc1ccc2ccc(OC(C)=O)nc2c1 | CCc1[c]cc2ccc(OC(C)=O)nc2c1 + [H] | 472.4
- chloro: CCc1ccc2ccc(Cl)nc2c1 | CCc1[c]cc2ccc(Cl)nc2c1 + [H] | 472.5
- methylsulfonyl: CCc1ccc2ccc(S(C)(=O)=O)nc2c1 | CCc1[c]cc2ccc(S(C)(=O)=O)nc2c1 + [H] | 472.5
- mercapto: CCc1ccc2ccc(S)nc2c1 | CCc1[c]cc2ccc(S)nc2c1 + [H] | 472.5
- methoxy: CCc1ccc2ccc(OC)nc2c1 | CCc1[c]cc2ccc(OC)nc2c1 + [H] | 472.6
- dimethylamino: CCc1ccc2ccc(N(C)C)nc2c1 | CCc1[c]cc2ccc(N(C)C)nc2c1 + [H] | 472.6
- amino: CCc1ccc2ccc(N)nc2c1 | CCc1[c]cc2ccc(N)nc2c1 + [H] | 472.7